Calculated conformers of CP(C)CC(=O)CC(=O)O (isolated molecules, atoms numbered as in the SMILES, hydrogens last, from a machine-learned potential, ±0.1 kcal/mol):

| conformer | shape | relative energy (kcal/mol) |
| --- | --- | --- |
| 1 | C1-P2-C4-C5 -42°; P2-C4-C5-O6 -84°; C4-C5-C7-C8 -145°; C5-C7-C8-O9 151°; C7-C8-O10-H21 8°; hydrogen bond O10-H···O6 1.76 Å | 0.00 |
| 2 | C1-P2-C4-C5 177°; P2-C4-C5-O6 -94°; C4-C5-C7-C8 -165°; C5-C7-C8-O9 167°; C7-C8-O10-H21 5°; hydrogen bond O10-H···O6 1.73 Å | 0.45 |
| 3 | C1-P2-C4-C5 76°; P2-C4-C5-O6 -98°; C4-C5-C7-C8 71°; C5-C7-C8-O9 -22°; C7-C8-O10-H21 179° | 0.77 |
| 4 | C1-P2-C4-C5 76°; P2-C4-C5-O6 -119°; C4-C5-C7-C8 -99°; C5-C7-C8-O9 0°; C7-C8-O10-H21 -180° | 1.58 |